Geometry and vibrations, calculated (isolated molecules, Å, at the energy minimum)

**C[S@@](=O)[C@@H](C=O)CCN, C5H11NO2S**

Vibrational wavenumbers, cm⁻¹: 64, 86, 109, 110, 187, 206, 216, 229, 282, 327, 338, 339, 419, 492, 670, 685, 729, 837, 855, 928, 944, 955, 972, 1001, 1039, 1098, 1117, 1128, 1175, 1210, 1292, 1311, 1339, 1354, 1393, 1420, 1428, 1456, 1468, 1488, 1523, 1660, 1757, 3003, 3014, 3040, 3050, 3065, 3067, 3097, 3156, 3164, 3503, 3595
Zero-point energy: 433.0 kJ/mol
Entropy at 298.15 K (vibrations below 60 cm^-1 counted as 60): 429.2 J/(mol K)
Rotational constants (GHz): 2.330, 0.896, 0.821

20
C5H11NO2S
H -0.735 -2.601 0.504
H 0.642 -2.483 -0.640
C 1.324 1.712 -0.184
N 0.703 2.216 1.038
C 0.882 0.277 -0.435
C -0.437 -2.582 -0.541
O -2.700 -1.356 -1.106
H 0.942 3.186 1.188
H 0.984 2.340 -1.009
O -0.530 -0.587 1.915
C -0.632 0.157 -0.354
C -1.152 -0.007 1.055
H 2.418 1.750 -0.174
H -2.155 0.392 1.250
H 1.241 -0.043 -1.416
S -1.251 -1.223 -1.386
H -0.776 -3.480 -1.053
H -1.121 1.022 -0.808
H 1.030 1.697 1.844
H 1.322 -0.386 0.312

**CO/C(CCC(C)=O)=N/CN(C)C, C9H18N2O2**

Vibrational wavenumbers, cm⁻¹: 41, 54, 79, 94, 115, 133, 142, 150, 197, 212, 239, 255, 270, 273, 330, 352, 378, 406, 426, 446, 478, 536, 588, 658, 724, 763, 803, 872, 899, 935, 969, 1039, 1055, 1067, 1071, 1076, 1092, 1121, 1135, 1184, 1194, 1199, 1216, 1228, 1232, 1235, 1302, 1303, 1323, 1374, 1380, 1399, 1413, 1438, 1461, 1469, 1473, 1476, 1486, 1489, 1492, 1497, 1504, 1507, 1509, 1521, 1538, 1726, 1774, 2948, 2948, 2954, 3033, 3044, 3047, 3056, 3076, 3081, 3081, 3094, 3118, 3130, 3134, 3136, 3143, 3160, 3167
Zero-point energy: 712.8 kJ/mol
Entropy at 298.15 K (vibrations below 60 cm^-1 counted as 60): 512.0 J/(mol K)
Rotational constants (GHz): 1.018, 0.622, 0.465

31
C9H18N2O2
H 2.224 0.417 -3.485
H 1.580 1.430 2.173
H 0.338 -1.946 0.274
H 2.989 -0.184 -2.012
H -0.219 -0.985 2.583
H -0.879 -2.097 -2.224
H -0.715 1.752 2.678
C 0.369 -0.461 -1.805
C -1.164 -1.497 2.406
H -1.939 1.601 1.409
C -0.820 -1.318 -1.469
H -1.739 -0.736 -1.508
H 2.089 1.075 0.511
C -1.567 -1.270 0.975
N 0.022 1.200 0.806
H -0.865 3.022 1.450
O 1.242 -1.160 -2.562
H -1.327 1.137 -0.755
O -2.566 -0.653 0.675
C 2.444 -0.477 -2.907
H -1.927 -1.113 3.076
H -1.007 -2.561 2.588
H -1.022 -2.980 -0.094
H 3.020 -1.185 -3.494
H 1.522 2.701 0.934
C 1.378 1.625 1.120
N 0.643 0.728 -1.458
C -0.695 -1.936 -0.072
H -0.196 2.503 -0.838
C -0.927 1.937 1.625
C -0.285 1.432 -0.602

**COc1ccc(COCOCN)cc1, C10H15NO3**

Vibrational wavenumbers, cm⁻¹: 21, 30, 45, 77, 98, 107, 173, 185, 246, 257, 312, 345, 379, 398, 423, 456, 464, 494, 523, 594, 621, 646, 724, 772, 820, 826, 839, 860, 921, 934, 949, 959, 981, 1006, 1033, 1071, 1083, 1129, 1130, 1150, 1183, 1185, 1195, 1214, 1243, 1276, 1290, 1304, 1337, 1345, 1360, 1398, 1402, 1419, 1443, 1456, 1480, 1504, 1506, 1507, 1518, 1520, 1556, 1632, 1665, 1676, 3023, 3037, 3043, 3044, 3091, 3100, 3104, 3129, 3159, 3174, 3180, 3206, 3220, 3526, 3616
Zero-point energy: 648.0 kJ/mol
Entropy at 298.15 K (vibrations below 60 cm^-1 counted as 60): 495.7 J/(mol K)
Rotational constants (GHz): 1.926, 0.275, 0.261

29
C10H15NO3
H 1.903 0.155 3.327
C 0.901 -0.193 0.090
C 1.012 3.956 2.907
H -0.504 -3.056 -2.942
H -0.046 4.054 2.659
H 1.613 4.396 2.110
O 1.362 2.605 3.128
O -0.248 -2.224 -0.636
C 1.185 1.745 2.091
C 0.701 2.108 0.840
H 0.428 3.128 0.619
C 0.736 -1.243 -0.972
C 1.386 -0.539 1.356
H 1.647 -1.569 1.562
H -3.128 -1.861 -3.328
H 0.480 -0.772 -1.923
O -2.056 -1.229 -1.750
H 1.214 4.473 3.839
H -1.566 -0.843 0.143
C -2.346 -2.266 -2.692
H -2.154 -2.515 -0.149
H -2.734 -3.129 -2.146
C 0.562 1.130 -0.147
H 0.172 1.413 -1.117
C -1.546 -1.695 -0.537
H -0.900 -1.934 -4.068
C 1.527 0.413 2.347
N -1.257 -2.698 -3.513
H 1.656 -1.810 -1.100

**CO[C@@H]1CCN[C@@H]([N+](=O)[O-])C1, C6H12N2O3**

Vibrational wavenumbers, cm⁻¹: 30, 67, 81, 135, 194, 239, 279, 318, 361, 368, 447, 478, 492, 509, 565, 601, 747, 792, 844, 850, 898, 942, 954, 982, 1070, 1081, 1119, 1139, 1168, 1179, 1188, 1225, 1233, 1276, 1290, 1327, 1337, 1345, 1368, 1393, 1404, 1423, 1435, 1477, 1483, 1499, 1504, 1518, 1523, 1527, 1604, 2964, 2998, 3007, 3056, 3068, 3075, 3097, 3104, 3113, 3144, 3148, 3574
Zero-point energy: 512.3 kJ/mol
Entropy at 298.15 K (vibrations below 60 cm^-1 counted as 60): 425.4 J/(mol K)
Rotational constants (GHz): 1.658, 0.886, 0.673

23
C6H12N2O3
H -0.373 -2.376 -1.168
C 1.443 0.837 -0.019
H 1.841 1.608 0.640
O 0.099 -2.701 1.618
H -2.050 2.277 0.975
N 1.384 -1.564 -0.459
C -0.026 -1.595 -0.493
H -2.531 1.745 -0.650
C -0.631 -0.251 -0.852
H 1.759 -2.474 -0.232
H -0.401 0.695 1.069
C -1.854 2.398 -0.094
H 1.762 1.061 -1.038
H 3.040 -0.574 0.294
H -1.713 -0.315 -0.780
N -0.637 -2.076 0.873
H 1.722 -0.706 1.457
H -2.047 3.427 -0.381
C -0.071 0.858 0.032
H -0.359 -0.039 -1.886
O -0.499 2.135 -0.392
O -1.815 -1.840 1.084
C 1.958 -0.529 0.401

**CO[C@@H](CSC)[C@@]1(O)CC[C@@H](Cl)C[C@H]1OC(F)(F)F, C11H18ClF3O3S**

Vibrational wavenumbers, cm⁻¹: 23, 35, 43, 58, 67, 74, 113, 120, 134, 160, 164, 167, 175, 208, 222, 226, 262, 301, 316, 337, 352, 362, 377, 391, 445, 470, 482, 504, 512, 560, 597, 626, 648, 655, 700, 724, 762, 768, 814, 837, 849, 881, 916, 942, 963, 971, 978, 995, 1028, 1049, 1068, 1084, 1096, 1124, 1149, 1154, 1170, 1178, 1184, 1203, 1216, 1230, 1253, 1262, 1272, 1288, 1308, 1311, 1328, 1356, 1362, 1366, 1383, 1390, 1396, 1402, 1413, 1445, 1458, 1470, 1478, 1478, 1484, 1490, 1493, 1500, 1520, 3013, 3041, 3050, 3051, 3056, 3060, 3079, 3088, 3095, 3104, 3108, 3109, 3126, 3135, 3141, 3141, 3146, 3767
Zero-point energy: 774.2 kJ/mol
Entropy at 298.15 K (vibrations below 60 cm^-1 counted as 60): 617.8 J/(mol K)
Rotational constants (GHz): 0.411, 0.256, 0.187

37
C11H18ClF3O3S
H 2.774 2.358 1.459
Cl 1.436 0.960 3.513
H -4.641 -0.702 -1.621
H 0.409 1.774 0.929
S -2.511 -0.953 -2.606
C -1.116 -1.533 2.185
C 0.850 0.083 -0.324
F -0.385 -2.132 3.128
H -1.124 -1.828 -0.891
O 1.900 -0.405 -1.150
H -3.583 -1.648 -0.560
C -0.960 -1.114 -1.695
H -0.234 -1.539 -2.387
O -0.058 1.012 -2.296
C -3.638 -0.777 -1.210
C 2.524 1.382 1.047
H -0.745 2.844 -1.596
H 2.768 -1.398 1.019
F -2.173 -0.988 2.761
H -1.885 1.929 -2.620
C 1.217 1.445 0.271
C 0.728 -0.954 0.794
H 3.329 1.086 0.372
H 1.301 2.166 -0.543
H -0.453 2.693 -3.342
H 1.853 0.117 -1.960
O -0.461 -0.574 1.528
F -1.550 -2.513 1.372
C -0.427 0.213 -1.177
C 2.467 0.354 2.163
H -1.190 0.723 -0.585
H -3.428 0.123 -0.635
H 3.448 0.233 2.615
C -0.837 2.183 -2.462
H 0.571 -1.938 0.353
H 1.845 -1.686 2.490
C 1.981 -0.996 1.661

**CO[C@@H](CSC)[C@@]1(O)CC[C@H](Cl)C[C@H]1OC(F)(F)F, C11H18ClF3O3S**

Vibrational wavenumbers, cm⁻¹: 22, 34, 49, 58, 65, 79, 91, 115, 154, 161, 168, 188, 202, 215, 228, 246, 248, 274, 302, 312, 359, 365, 385, 428, 446, 448, 456, 484, 532, 568, 611, 626, 652, 669, 693, 731, 746, 788, 810, 849, 887, 895, 926, 930, 961, 975, 993, 998, 1008, 1044, 1067, 1080, 1087, 1136, 1144, 1155, 1181, 1186, 1188, 1191, 1233, 1239, 1248, 1262, 1268, 1291, 1302, 1304, 1331, 1350, 1357, 1363, 1379, 1382, 1390, 1394, 1412, 1452, 1476, 1477, 1486, 1489, 1492, 1494, 1501, 1504, 1527, 3002, 3009, 3038, 3048, 3055, 3062, 3078, 3079, 3091, 3104, 3105, 3107, 3117, 3123, 3139, 3142, 3145, 3771
Zero-point energy: 774.6 kJ/mol
Entropy at 298.15 K (vibrations below 60 cm^-1 counted as 60): 617.5 J/(mol K)
Rotational constants (GHz): 0.383, 0.227, 0.177

37
C11H18ClF3O3S
C -2.414 0.891 -2.126
Cl -3.718 0.599 -3.321
O 0.435 1.284 -1.425
H -0.958 -0.199 -3.286
F 1.975 2.549 -2.239
H 2.082 -0.123 0.082
F 0.842 1.351 -3.619
C 0.462 0.062 3.600
H -1.398 2.088 0.147
H 0.919 1.056 3.622
F 2.279 0.416 -2.331
C -2.986 0.910 -0.722
C 0.308 0.255 1.225
H 0.552 1.324 1.249
C -1.355 -0.186 -2.274
H -2.003 1.865 -2.384
H 0.495 -0.798 -1.349
H -1.803 -1.160 -2.075
C -0.236 0.004 -1.261
H 3.635 -2.298 2.002
C 3.222 -2.666 1.065
O -1.351 -1.260 0.341
H 3.317 -3.749 1.036
H 2.304 -0.238 1.814
H 3.771 -2.241 0.227
H -3.491 -0.038 -0.535
S 1.465 -2.288 0.941
H -0.205 -0.043 4.450
H -3.724 1.706 -0.633
H 1.241 -0.700 3.664
O -0.328 -0.105 2.441
C 1.622 -0.486 1.000
C 1.357 1.387 -2.386
H -2.260 1.084 1.308
H -1.406 -1.398 1.294
C -1.863 1.111 0.293
C -0.786 0.029 0.166